Calculated bond lengths and angles of O=C(O)[C@H]1O[C@@H]1c1ccncc1 (gas phase, atoms numbered as in the SMILES, hydrogens last)

bond,length (Å)
O1=C2,1.199
C2-O3,1.345
C2-C4,1.495
C4-O5,1.418
O5-C6,1.419
C6-C7,1.482
C7:C8,1.390
C8:C9,1.390
C9:N10,1.335
N10:C11,1.336
C11:C12,1.389
C6-C4,1.476
C12:C7,1.390

angle,value (degrees)
O1-C2-O3,124.2
O1-C2-C4,125.0
O3-C2-C4,110.8
C2-C4-O5,115.2
C2-C4-C6,117.6
O5-C4-C6,58.7
C4-O5-C6,62.7
O5-C6-C7,117.3
O5-C6-C4,58.6
C7-C6-C4,120.8
C6-C7-C8,120.3
C6-C7-C12,121.5
C8-C7-C12,118.1
C7-C8-C9,118.7